Calculated positions (Å) and forces (kJ/mol/Å, ±0.9), a distorted molecule. Atoms in the order of the SMILES, hydrogens last

CC(=O)[C@H]1C=C[C@H](S)C=C1

Energy above the relaxed shape: 35.1 kJ/mol

atom x y z Fx Fy Fz
C1 -0.229 2.462 -0.317 3.3 0.1 0.9
C2 -0.540 1.807 1.002 -7.3 7.9 -7.2
O3 -0.770 2.446 2.004 3.3 -10.3 -4.2
C4 -0.529 0.272 1.041 117.8 4.7 50.8
C5 -1.185 -0.347 -0.101 -579.1 234.7 111.7
C6 -0.743 -1.100 -1.037 199.0 -178.1 -180.5
C7 0.693 -1.515 -1.023 17.1 -20.8 -27.2
S8 0.838 -3.343 -1.071 2.7 -1.5 1.0
C9 1.454 -0.957 0.136 -4.2 0.6 -1.4
C10 0.902 -0.181 1.071 28.5 14.6 30.9
H11 0.599 1.955 -0.813 -0.4 0.3 0.5
H12 -1.097 2.377 -0.972 -1.9 -0.7 -0.2
H13 0.003 3.511 -0.158 -0.9 -1.8 0.1
H14 -1.010 0.016 1.987 -9.4 -6.8 -5.8
H15 -2.345 -0.080 -0.168 230.8 -51.8 14.9
H16 -1.349 -1.496 -1.842 -8.8 10.7 12.9
H17 1.174 -1.227 -1.962 3.6 -1.0 1.1
H18 0.243 -3.550 0.110 -0.4 0.5 -0.7
H19 2.494 -1.246 0.213 -0.2 0.3 0.7
H20 1.503 0.169 1.900 6.5 -1.7 1.6